Calculated acidities (gas phase, 298.15 K, from a machine-learned potential, ±2 kJ/mol)

C#CN1CC(S)CC1=O:

ion formed,atom,deprotonation enthalpy (kJ/mol)
C#CN1CC([S-])CC1=O,S,1409.6
C#CN1CC(S)[CH-]C1=O,C,1482.5
[C-]#CN1CC(S)CC1=O,C,1544.0

N#CC1CC(S)CCC1Cl:

ion formed,atom,deprotonation enthalpy (kJ/mol)
N#CC1CC([S-])CCC1Cl,S,1412.5